Computed isomers (gas phase, 298.15 K)

**C13H11ClN2 (±1.1 kJ/mol)**

isomer,ΔH relative to the lowest isomer listed (kJ/mol)
Clc1ccc(C/N=C\c2ccncc2)cc1,21.5
Clc1ccc(C/N=C/c2ccncc2)cc1,0.0

**C10H14N2 (±0.9 kJ/mol)**

isomer,ΔH relative to the lowest isomer listed (kJ/mol)
c1nc2c([nH]1)[C@H]1CCC[C@@H]1CC2,11.4
c1nc2c([nH]1)[C@H]1CCC[C@H]1CC2,0.0

**C13H17NO (±3 kJ/mol)**

isomer,ΔH relative to the lowest isomer listed (kJ/mol)
c1cnc2c(c1)C[C@H]2C[C@H]1CCCOC1,52.9
CC(C)(C)/C=C/[C@H](C=O)c1ccncc1,0.0

**C10H18N2O (±1 kJ/mol)**

isomer,ΔH relative to the lowest isomer listed (kJ/mol)
C=C[C@H](CC(C)=O)N/C=C/N(C)C,8.0
C=C[C@H](CC(C)=O)N/C=C\N(C)C,0.0

**C12H11N5O2S (±4 kJ/mol)**

isomer,ΔH relative to the lowest isomer listed (kJ/mol)
OCC[C@H]1Cc2c(C#COc3nnsn3)cncc2N1,455.7
CN(c1cocn1)c1cc(C(N)=O)cc2sc(N)nc12,58.3
O=C(O)Nc1n[nH]cc1CSc1nc2ccccc2[nH]1,0.0

**C8H8F2O2 (±0.9 kJ/mol)**

isomer,ΔH relative to the lowest isomer listed (kJ/mol)
O/C(=C/C(F)F)Cc1ccco1,8.6
O/C(=C\C(F)F)Cc1ccco1,0.0